Conformers of C[Si](C)(C)[C@@H](N)C(=O)NCC=O (calculated, isolated molecules, atoms numbered as in the SMILES, hydrogens last, ±0.1 kcal/mol):

conformer  shape                                                                                                                           energy above the lowest (kcal/mol)
1          C1-Si2-C5-N6 -76°; Si2-C5-N6-H23 -162°; Si2-C5-C7-O8 71°; C5-C7-N9-C10 175°; C7-N9-C10-C11 -179°                                0.00
2          C1-Si2-C5-N6 164°; Si2-C5-N6-H23 -42°; Si2-C5-C7-O8 74°; C5-C7-N9-C10 -169°; C7-N9-C10-C11 91°; hydrogen bond N9-H···N6 2.14 Å  0.68
3          C1-Si2-C5-N6 161°; Si2-C5-N6-H23 -38°; Si2-C5-C7-O8 68°; C5-C7-N9-C10 178°; C7-N9-C10-C11 -91°                                  1.31
4          C1-Si2-C5-N6 165°; Si2-C5-N6-H23 21°; Si2-C5-C7-O8 51°; C5-C7-N9-C10 -180°; C7-N9-C10-C11 177°                                  1.36
5          C1-Si2-C5-N6 170°; Si2-C5-N6-H23 179°; Si2-C5-C7-O8 67°; C5-C7-N9-C10 -179°; C7-N9-C10-C11 168°                                 2.77